Calculated geometry (isolated molecules, Å, at the energy minimum):

**C/N=C(/CCCO)OC, C6H13NO2**

22
C6H13NO2
C -1.4687 0.7108 -2.1109
N -0.7241 0.7391 -0.8596
C -0.4284 -0.3722 -0.3270
C 0.3475 -0.4770 0.9546
C 0.6164 0.8305 1.6951
C 1.5873 1.7983 1.0192
O 0.9682 2.7067 0.1399
O -0.8213 -1.5232 -0.9352
C -0.4730 -2.7822 -0.3727
H -0.9319 0.1519 -2.8781
H -1.6141 1.7315 -2.4510
H -2.4424 0.2381 -1.9799
H -0.1903 -1.1560 1.6198
H 1.2999 -0.9694 0.7360
H 1.0338 0.5533 2.6654
H -0.3202 1.3554 1.8862
H 2.3708 1.2238 0.5056
H 2.0800 2.3982 1.7839
H 0.2980 2.1900 -0.3407
H -0.8297 -3.5234 -1.0797
H 0.6043 -2.8853 -0.2578
H -0.9621 -2.9390 0.5872

Rotational constants (GHz): 2.296, 1.107, 0.794

**CS(=O)(=O)/C=N/C[SiH3], C3H9NO2SSi**

17
C3H9NO2SSi
C -2.4424 -0.5334 -0.7005
S -2.0157 -0.2984 0.9897
O -2.4401 -1.4399 1.7446
O -2.4187 1.0147 1.3982
C -0.2411 -0.3107 0.9936
N 0.4038 -0.4589 -0.0801
C 1.8525 -0.4092 -0.0149
Si 2.4494 1.2119 -0.7786
H -2.0407 0.2845 -1.2887
H -3.5303 -0.5243 -0.7120
H -2.0577 -1.4899 -1.0376
H 0.1826 -0.1784 1.9933
H 2.2335 -0.5081 1.0079
H 2.2505 -1.2304 -0.6118
H 1.8915 2.3360 -0.0056
H 2.0003 1.2939 -2.1785
H 3.9228 1.2403 -0.7191

Rotational constants (GHz): 3.339, 0.639, 0.626